**Conformers (calculated, gas phase, atoms numbered as in the SMILES, hydrogens last, ±0.4 kJ/mol)**

**CC(C)[C@H]1COC[C@H]([N+](=O)[O-])C1**

conformer: shape, relative energy (kJ/mol)
- 1: C1-C2-C4-C5 57°; C7-C8-N9-O10 -126°; C2 on C4 equatorial; N9 on C8 axial, 0.0
- 2: C1-C2-C4-C5 -64°; C7-C8-N9-O10 53°; C2 on C4 equatorial; N9 on C8 axial, 2.2
- 3: C1-C2-C4-C5 70°; C7-C8-N9-O10 -127°; C2 on C4 equatorial; N9 on C8 axial, 3.0
- 4: C1-C2-C4-C5 71°; C7-C8-N9-O10 -61°; C2 on C4 axial; N9 on C8 equatorial, 4.1
- 5: C1-C2-C4-C5 166°; C7-C8-N9-O10 -56°; C2 on C4 axial; N9 on C8 equatorial, 11.6

**CC(C)[C@H]1COC[C@@H]([N+](=O)[O-])C1**

- 1: C1-C2-C4-C5 170°; C7-C8-N9-O10 -122°; C2 on C4 equatorial; N9 on C8 equatorial, 0.0
- 2: C1-C2-C4-C5 67°; C7-C8-N9-O10 -123°; C2 on C4 equatorial; N9 on C8 equatorial, 0.8
- 3: C1-C2-C4-C5 177°; C7-C8-N9-O10 130°, 17.5
- 4: C1-C2-C4-C5 160°; C7-C8-N9-O10 -116°, 20.9

**CC(C)[C@H]1COC[C@H]1C(=O)c1cncnc1CCn1cccn1**

- 1: C1-C2-C4-C5 64°; C7-C8-C9-O10 91°; C8-C9-C11-C12 -38°; N15-C16-C17-C18 109°; C16-C17-C18-N19 -54°, 0.0
- 2: C1-C2-C4-C5 58°; C7-C8-C9-O10 -119°; C8-C9-C11-C12 -45°; N15-C16-C17-C18 25°; C16-C17-C18-N19 63°, 1.6
- 3: C1-C2-C4-C5 64°; C7-C8-C9-O10 94°; C8-C9-C11-C12 -43°; N15-C16-C17-C18 108°; C16-C17-C18-N19 175°, 9.2
- 4: C1-C2-C4-C5 39°; C7-C8-C9-O10 34°; C8-C9-C11-C12 -31°; N15-C16-C17-C18 121°; C16-C17-C18-N19 -35°, 10.9
- 5: C1-C2-C4-C5 64°; C7-C8-C9-O10 75°; C8-C9-C11-C12 37°; N15-C16-C17-C18 85°; C16-C17-C18-N19 -173°, 11.3

**CC(C)[C@H]1COC[C@H]1OCC1CCCCCC1**

- 1: C1-C2-C4-C5 62°; C7-C8-O9-C10 -80°; C8-O9-C10-C11 -176°; O9-C10-C11-C12 -177°, 0.0
- 2: C1-C2-C4-C5 62°; C7-C8-O9-C10 -84°; C8-O9-C10-C11 -179°; O9-C10-C11-C12 179°, 0.1
- 3: C1-C2-C4-C5 63°; C7-C8-O9-C10 -83°; C8-O9-C10-C11 172°; O9-C10-C11-C12 172°, 0.4
- 4: C1-C2-C4-C5 -179°; C7-C8-O9-C10 -84°; C8-O9-C10-C11 -87°; O9-C10-C11-C12 171°, 1.9
- 5: C1-C2-C4-C5 -51°; C7-C8-O9-C10 -165°; C8-O9-C10-C11 -177°; O9-C10-C11-C12 -170°, 7.5

**CC(C)[C@H]1COC[C@@H]1OCC1CCCCCC1**

- 1: C1-C2-C4-C5 180°; C7-C8-O9-C10 97°; C8-O9-C10-C11 -71°; O9-C10-C11-C12 -61°, 0.0
- 2: C1-C2-C4-C5 -60°; C7-C8-O9-C10 168°; C8-O9-C10-C11 -76°; O9-C10-C11-C12 -60°, 1.5
- 3: C1-C2-C4-C5 -57°; C7-C8-O9-C10 72°; C8-O9-C10-C11 -180°; O9-C10-C11-C12 -177°, 2.2
- 4: C1-C2-C4-C5 72°; C7-C8-O9-C10 73°; C8-O9-C10-C11 -176°; O9-C10-C11-C12 -178°, 3.1
- 5: C1-C2-C4-C5 65°; C7-C8-O9-C10 71°; C8-O9-C10-C11 173°; O9-C10-C11-C12 179°, 6.0

**CC(C)[C@H]1COC[C@H]2CC[C@H](NC(=O)Nc3cccnc3)[C@H]21**

- 1: C1-C2-C4-C5 169°; C10-C11-N12-C13 77°; C11-N12-C13-O14 9°; N12-C13-N15-C16 -176°; C13-N15-C16-C17 -20°; C2 on C4 equatorial; C9 on C8 equatorial; C11 on C22 axial, 0.0
- 2: C1-C2-C4-C5 172°; C10-C11-N12-C13 -61°; C11-N12-C13-O14 8°; N12-C13-N15-C16 -177°; C13-N15-C16-C17 175°; C2 on C4 equatorial; C9 on C8 equatorial; C11 on C22 axial, 6.0
- 3: C1-C2-C4-C5 172°; C10-C11-N12-C13 -63°; C11-N12-C13-O14 -172°; N12-C13-N15-C16 -179°; C13-N15-C16-C17 -4°; C2 on C4 equatorial; C9 on C8 equatorial; C11 on C22 axial, 8.7
- 4: C1-C2-C4-C5 179°; C10-C11-N12-C13 82°; C11-N12-C13-O14 11°; N12-C13-N15-C16 -177°; C13-N15-C16-C17 -9°, 10.5
- 5: C1-C2-C4-C5 180°; C10-C11-N12-C13 -63°; C11-N12-C13-O14 7°; N12-C13-N15-C16 -176°; C13-N15-C16-C17 -22°, 10.7